# Geometry and vibrations, computed (isolated molecules, Å, at the energy minimum)

## O=C(O)C/C=C/C=C/C=C/CCO, C10H14O3

Vibrational wavenumbers, cm⁻¹: 22, 28, 47, 58, 61, 102, 106, 162, 198, 209, 238, 256, 285, 327, 374, 399, 411, 508, 525, 543, 599, 639, 666, 784, 807, 838, 891, 898, 948, 955, 988, 1010, 1026, 1029, 1081, 1101, 1119, 1149, 1163, 1186, 1208, 1226, 1237, 1256, 1291, 1310, 1314, 1322, 1328, 1334, 1337, 1379, 1422, 1455, 1458, 1494, 1532, 1648, 1698, 1707, 1821, 3003, 3027, 3039, 3046, 3098, 3104, 3130, 3136, 3138, 3144, 3150, 3172, 3770, 3858
Zero-point energy: 588.1 kJ/mol
Entropy at 298.15 K (vibrations below 60 cm^-1 counted as 60): 520.7 J/(mol K)
Rotational constants (GHz): 3.517, 0.146, 0.144

27
O=C(O)C/C=C/C=C/C=C/CCO C10H14O3
O 2.83 -4.78 -0.88
C 1.84 -4.98 -1.54
O 1.82 -5.83 -2.58
C 0.48 -4.36 -1.31
C 0.53 -3.19 -0.38
C -0.07 -2.02 -0.64
C -0.04 -0.89 0.26
C -0.65 0.29 0.00
C -0.62 1.42 0.90
C -1.23 2.59 0.64
C -1.19 3.78 1.54
C -0.44 4.94 0.91
O -0.55 6.05 1.78
H 2.71 -6.20 -2.64
H -0.14 -5.16 -0.90
H 0.05 -4.10 -2.27
H 1.08 -3.32 0.54
H -0.60 -1.89 -1.58
H 0.51 -1.00 1.19
H -1.20 0.40 -0.93
H -0.07 1.31 1.82
H -1.78 2.70 -0.29
H -0.72 3.53 2.49
H -2.21 4.12 1.77
H 0.60 4.66 0.75
H -0.88 5.17 -0.07
H -0.05 6.78 1.41

## O=C(O)C/C=C/C=C/C=C/CCl, C9H11ClO2

Vibrational wavenumbers, cm⁻¹: 23, 31, 36, 51, 95, 122, 138, 190, 221, 257, 281, 352, 370, 410, 477, 514, 538, 585, 640, 662, 719, 794, 837, 888, 899, 922, 948, 955, 986, 1025, 1098, 1104, 1149, 1158, 1167, 1192, 1220, 1253, 1280, 1295, 1320, 1324, 1326, 1332, 1376, 1422, 1457, 1491, 1647, 1696, 1706, 1821, 3032, 3089, 3104, 3140, 3142, 3147, 3150, 3153, 3168, 3172, 3772
Zero-point energy: 477.7 kJ/mol
Entropy at 298.15 K (vibrations below 60 cm^-1 counted as 60): 490.1 J/(mol K)
Rotational constants (GHz): 4.755, 0.147, 0.145

23
O=C(O)C/C=C/C=C/C=C/CCl C9H11ClO2
O -1.40 -4.27 1.43
C -0.20 -4.35 1.40
O 0.48 -5.30 2.08
C 0.72 -3.47 0.61
C 0.04 -2.27 0.04
C 0.50 -1.02 0.19
C -0.16 0.14 -0.37
C 0.29 1.40 -0.22
C -0.38 2.56 -0.77
C 0.04 3.82 -0.60
C -0.67 4.99 -1.17
Cl 0.38 5.86 -2.34
H -0.18 -5.83 2.53
H 1.13 -4.10 -0.19
H 1.57 -3.20 1.24
H -0.88 -2.45 -0.50
H 1.41 -0.85 0.75
H -1.07 -0.03 -0.94
H 1.20 1.58 0.35
H -1.27 2.37 -1.36
H 0.94 4.02 -0.03
H -1.56 4.70 -1.71
H -0.92 5.72 -0.41

## O=C(O)C/C=C/C=C/C=C\CCl, C9H11ClO2

Vibrational wavenumbers, cm⁻¹: 20, 23, 32, 52, 91, 101, 156, 201, 230, 270, 282, 344, 376, 475, 500, 524, 526, 625, 640, 662, 707, 791, 815, 883, 898, 931, 951, 955, 992, 1009, 1022, 1103, 1137, 1150, 1173, 1198, 1220, 1256, 1276, 1288, 1300, 1328, 1336, 1346, 1416, 1448, 1458, 1500, 1637, 1688, 1704, 1821, 3032, 3101, 3104, 3140, 3149, 3152, 3163, 3171, 3173, 3186, 3773
Zero-point energy: 478.6 kJ/mol
Entropy at 298.15 K (vibrations below 60 cm^-1 counted as 60): 489.9 J/(mol K)
Rotational constants (GHz): 2.772, 0.170, 0.164

23
O=C(O)C/C=C/C=C/C=C\CCl C9H11ClO2
O -3.87 -2.11 -1.54
C -3.05 -2.11 -2.43
O -3.39 -2.22 -3.73
C -1.56 -2.02 -2.26
C -1.16 -1.63 -0.87
C -0.30 -0.63 -0.60
C 0.10 -0.27 0.74
C 0.95 0.74 1.02
C 1.35 1.07 2.37
C 2.16 2.07 2.75
C 2.81 3.05 1.83
Cl 4.59 2.81 1.80
H -4.35 -2.30 -3.75
H -1.17 -3.01 -2.51
H -1.16 -1.33 -3.00
H -1.60 -2.19 -0.06
H 0.13 -0.06 -1.42
H -0.32 -0.84 1.55
H 1.37 1.30 0.19
H 0.94 0.44 3.15
H 2.39 2.19 3.80
H 2.47 2.97 0.81
H 2.66 4.07 2.18

## O=C(O)C/C=C/C=C\C=C/CCl, C9H11ClO2

Vibrational wavenumbers, cm⁻¹: 20, 26, 31, 36, 83, 109, 157, 198, 216, 260, 298, 370, 392, 502, 506, 526, 535, 633, 657, 691, 708, 778, 815, 843, 894, 934, 948, 963, 978, 997, 1012, 1078, 1110, 1147, 1165, 1202, 1223, 1258, 1279, 1285, 1298, 1325, 1339, 1399, 1418, 1456, 1482, 1500, 1622, 1685, 1700, 1822, 3032, 3101, 3103, 3154, 3163, 3165, 3171, 3177, 3186, 3194, 3772
Zero-point energy: 479.2 kJ/mol
Entropy at 298.15 K (vibrations below 60 cm^-1 counted as 60): 488.0 J/(mol K)
Rotational constants (GHz): 3.574, 0.170, 0.168

23
O=C(O)C/C=C/C=C\C=C/CCl C9H11ClO2
O 3.93 2.49 -0.11
C 3.15 2.89 0.71
O 3.53 3.60 1.79
C 1.65 2.72 0.67
C 1.21 1.73 -0.36
C 0.36 0.73 -0.10
C -0.07 -0.20 -1.13
C -0.94 -1.23 -0.97
C -1.60 -1.58 0.27
C -2.43 -2.62 0.46
C -2.80 -3.63 -0.57
Cl -4.55 -3.49 -0.99
H 4.49 3.69 1.74
H 1.24 3.71 0.47
H 1.30 2.44 1.67
H 1.61 1.86 -1.36
H -0.02 0.61 0.90
H 0.35 -0.04 -2.11
H -1.15 -1.83 -1.84
H -1.43 -0.94 1.12
H -2.89 -2.75 1.43
H -2.25 -3.52 -1.50
H -2.67 -4.64 -0.19

## O=C(O)C/C=C/C=C\C=C\CCl, C9H11ClO2

Vibrational wavenumbers, cm⁻¹: 22, 29, 34, 62, 95, 114, 147, 181, 225, 232, 303, 357, 385, 441, 496, 517, 534, 628, 653, 677, 718, 772, 836, 860, 894, 919, 950, 959, 989, 1014, 1051, 1104, 1111, 1150, 1164, 1197, 1220, 1258, 1278, 1293, 1315, 1323, 1326, 1357, 1410, 1453, 1460, 1491, 1631, 1694, 1702, 1822, 3034, 3088, 3102, 3148, 3151, 3158, 3164, 3168, 3171, 3177, 3772
Zero-point energy: 478.4 kJ/mol
Entropy at 298.15 K (vibrations below 60 cm^-1 counted as 60): 491.0 J/(mol K)
Rotational constants (GHz): 2.107, 0.180, 0.171

23
O=C(O)C/C=C/C=C\C=C\CCl C9H11ClO2
O 1.87 -3.26 2.61
C 0.80 -3.53 2.14
O 0.43 -4.80 1.88
C -0.30 -2.56 1.80
C 0.16 -1.14 1.88
C 0.01 -0.26 0.89
C 0.46 1.12 0.99
C 0.37 2.06 0.02
C -0.20 1.87 -1.30
C -0.22 2.84 -2.23
C -0.78 2.63 -3.59
Cl -2.19 3.72 -3.87
H 1.17 -5.36 2.14
H -1.11 -2.76 2.51
H -0.68 -2.80 0.82
H 0.64 -0.83 2.80
H -0.46 -0.58 -0.03
H 0.91 1.40 1.93
H 0.76 3.05 0.23
H -0.62 0.90 -1.55
H 0.18 3.82 -2.00
H -0.07 2.88 -4.37
H -1.14 1.62 -3.72